Bond lengths and angles, calculated (gas phase, atoms numbered as in the SMILES, hydrogens last):

**O=S(=O)(c1ncon1)N(/C=N\O)C(F)(F)F**

bond     length (Å)
O1=S2    1.416
S2=O3    1.412
S2-C4    1.766
C4:N5    1.369
N5:C6    1.291
C6:O7    1.335
O7:N8    1.395
S2-N9    1.672
N9-C10   1.423
C10=N11  1.270
N11-O12  1.385
N9-C13   1.436
C13-F14  1.331
C13-F15  1.313
C13-F16  1.332
N8:C4    1.301
C6-H17   1.076
C10-H18  1.079
O12-H19  0.960

angle      value (degrees)
O1-S2-O3   123.3
O1-S2-C4   106.6
O1-S2-N9   107.1
O3-S2-C4   108.4
O3-S2-N9   107.4
C4-S2-N9   102.1
S2-C4-N5   122.7
S2-C4-N8   121.0
N5-C4-N8   116.3
C4-N5-C6   100.6
N5-C6-O7   114.6
C6-O7-N8   106.2
O7-N8-C4   102.4
S2-N9-C10  119.6

**O=S(=O)(c1ncsn1)c1cccc2c1CCC2**

bond     length (Å)
O1=S2    1.426
S2=O3    1.428
S2-C4    1.790
C4:N5    1.363
N5:C6    1.307
C6:S7    1.707
S7:N8    1.644
S2-C9    1.755
C9:C10   1.394
C10:C11  1.389
C11:C12  1.394
C12:C13  1.388
C13:C14  1.396
C14-C15  1.508
C15-C16  1.538
C16-C17  1.537
N8:C4    1.311
C14:C9   1.393
C17-C13  1.507
C6-H18   1.079
C10-H19  1.080
C11-H20  1.080
C12-H21  1.082
C15-H22  1.088
C15-H23  1.092
C16-H24  1.088
C16-H25  1.091
C17-H26  1.089
C17-H27  1.093

angle      value (degrees)
O1-S2-O3   121.6
O1-S2-C4   107.1
O1-S2-C9   109.4
O3-S2-C4   106.6
O3-S2-C9   109.0
C4-S2-C9   101.1
S2-C4-N5   118.9
S2-C4-N8   120.3
N5-C4-N8   120.8
C4-N5-C6   107.3
N5-C6-S7   112.4
C6-S7-N8   92.7
S7-N8-C4   106.8
S2-C9-C10  118.5

**O=S(=O)(c1nn[nH]c1B(O)O)[C@@H]1CCC[C@@H]2OCCC[C@@H]2C1**

bond     length (Å)
O1=S2    1.447
S2=O3    1.429
S2-C4    1.753
C4:N5    1.359
N5:N6    1.303
N6:N7    1.335
N7:C8    1.353
C8-B9    1.570
B9-O10   1.364
B9-O11   1.339
S2-C12   1.780
C12-C13  1.528
C13-C14  1.525
C14-C15  1.527
C15-C16  1.522
C16-O17  1.426
O17-C18  1.416
C18-C19  1.531
C19-C20  1.529
C20-C21  1.525
C21-C22  1.525
C8:C4    1.382
C22-C12  1.530
C21-C16  1.550
N7-H23   1.007
O10-H24  0.960
O11-H25  0.973
C12-H26  1.094
C13-H27  1.090
C13-H28  1.092
C14-H29  1.094
C14-H30  1.091
C15-H31  1.093
C15-H32  1.090
C16-H33  1.100
C18-H34  1.096
C18-H35  1.087
C19-H36  1.092
C19-H37  1.089
C20-H38  1.092
C20-H39  1.091
C21-H40  1.095
C22-H41  1.092
C22-H42  1.092

angle      value (degrees)
O1-S2-O3   118.8
O1-S2-C4   106.4
O1-S2-C12  109.0
O3-S2-C4   109.1
O3-S2-C12  109.4
C4-S2-C12  102.9
S2-C4-N5   120.7
S2-C4-C8   128.8
N5-C4-C8   110.4
C4-N5-N6   108.1
N5-N6-N7   107.0
N6-N7-C8   113.3
N7-C8-B9   121.4
N7-C8-C4   101.2